## Computed isomers (isolated molecules, 298.15 K, ±0.9 kJ/mol)

### C9H18O2S

isomer: relative enthalpy (kJ/mol)
- C[S@](=O)C[C@@H](CC=O)C(C)(C)C: 0.0
- C[S@](=O)C[C@H](CC=O)C(C)(C)C: 0.7

### C8H6F3NO

- O/N=C/c1ccc(C(F)(F)F)cc1: 0.0
- O/N=C\c1ccc(C(F)(F)F)cc1: 9.8